Bond lengths and angles (computed, isolated molecules, atoms numbered as in the SMILES, hydrogens last)

CC(C)(S)CS(C)(=O)=O:

bond   length (Å)
C1-C2  1.528
C2-C3  1.525
C2-S4  1.830
C2-C5  1.536
C5-S6  1.787
S6-C7  1.766
S6=O8  1.437
S6=O9  1.434

angle     value (degrees)
C1-C2-C3  109.8
C1-C2-S4  104.8
C1-C2-C5  106.9
C3-C2-S4  111.1
C3-C2-C5  112.6
S4-C2-C5  111.2
C2-C5-S6  115.9
C5-S6-C7  102.4
C5-S6-O8  109.7
C5-S6-O9  108.4
C7-S6-O8  107.7
C7-S6-O9  107.9
O8-S6-O9  119.4

C#Cc1c(CCO)cccc1[C@@H](Cl)C[C@@H](CC)n1ncnc1O:

bond      length (Å)
C1#C2     1.209
C2-C3     1.433
C3:C4     1.406
C4-C5     1.504
C5-C6     1.525
C6-O7     1.428
C4:C8     1.393
C8:C9     1.384
C9:C10    1.389
C10:C11   1.390
C11-C12   1.507
C12-Cl13  1.807
C12-C14   1.528
C14-C15   1.530
C15-C16   1.528
C16-C17   1.522
C15-N18   1.457
N18:N19   1.367
N19:C20   1.318
C20:N21   1.362
N21:C22   1.318
C22-O23   1.325
C11:C3    1.411
C22:N18   1.343

angle        value (degrees)
C1-C2-C3     177.4
C2-C3-C4     118.7
C2-C3-C11    121.3
C4-C3-C11    120.0
C3-C4-C5     121.9
C3-C4-C8     119.2
C5-C4-C8     118.9
C4-C5-C6     112.8
C5-C6-O7     112.8
C4-C8-C9     121.0
C8-C9-C10    119.7
C9-C10-C11   121.1
C10-C11-C12  117.4
C10-C11-C3   119.0